Reaction energies, computed (gas phase, 298.15 K, ±0.03 eV):

reaction: reaction enthalpy (eV); ΔG (eV)
O=CCC=NCF + methane (C) ⇌ formaldehyde (C=O) + CCC=NCF: 0.378; 0.340
O=CCC=NCF + hydrogen cyanide (C#N) ⇌ N#CC(O)CC=NCF: -0.720; -0.203
O=CCC=NCF + methylamine (CN) ⇌ CN=CCC=NCF + water (O): -0.232; -0.175
O=CCC=NCF + methane (C) ⇌ CC=NCF + acetaldehyde (CC=O): 0.014; -0.067
C=C(C)C=CC(=O)C[N+](=O)[O-] + water (O) ⇌ CC(C)(O)C=CC(=O)C[N+](=O)[O-]: -0.341; 0.163
C=C(C)C=CC(=O)C[N+](=O)[O-] + 1,3-butadiene (C=CC=C) ⇌ CC1(C=CC(=O)C[N+](=O)[O-])CC=CCC1: -1.534; -0.847
C=C(C)C=CC(=O)C[N+](=O)[O-] + hydrogen ([H][H]) ⇌ C=C(C)C=CC(O)C[N+](=O)[O-]: -0.723; -0.317
C=C(C)C=CC(=O)C[N+](=O)[O-] + hydrogen chloride (Cl) ⇌ C=C(C)CC(Cl)C(=O)C[N+](=O)[O-]: -0.247; 0.222
aniline (Nc1ccccc1) + chlorine (ClCl) ⇌ Nc1ccc(Cl)cc1 + hydrogen chloride (Cl): -1.266; -1.248
aniline (Nc1ccccc1) + chlorine (ClCl) ⇌ Nc1cccc(Cl)c1 + hydrogen chloride (Cl): -1.292; -1.272
aniline (Nc1ccccc1) + nitric acid (O[N+](=O)[O-]) ⇌ Nc1ccc([N+](=O)[O-])cc1 + water (O): -1.412; -1.355
aniline (Nc1ccccc1) + nitric acid (O[N+](=O)[O-]) ⇌ Nc1ccccc1[N+](=O)[O-] + water (O): -1.407; -1.342
N#Cc1cocc1Cl + chlorine (ClCl) ⇌ N#Cc1coc(Cl)c1Cl + hydrogen chloride (Cl): -1.086; -1.068
N#Cc1cocc1Cl + water (O) ⇌ NC(=O)c1cocc1Cl: -0.881; -0.395
N#Cc1cocc1Cl + nitric acid (O[N+](=O)[O-]) ⇌ N#Cc1coc([N+](=O)[O-])c1Cl + water (O): -0.848; -0.794
N#Cc1cocc1Cl + chlorine (ClCl) ⇌ N#Cc1c(Cl)coc1Cl + hydrogen chloride (Cl): -1.093; -1.075
C=CCOC(C=C)CC(C)=O + hydrogen bromide (Br) ⇌ C=CCOC(CCBr)CC(C)=O: -0.741; -0.279
C=CCOC(C=C)CC(C)=O + hydrogen ([H][H]) ⇌ C=CCOC(C=C)CC(C)O: -0.641; -0.206
C=CCOC(C=C)CC(C)=O + hydrogen cyanide (C#N) ⇌ C=CCOC(C=C)CC(C)(O)C#N: -0.483; 0.067
C=CCOC(C=C)CC(C)=O + hydrogen ([H][H]) ⇌ C=CC(CC(C)=O)OCCC: -1.381; -1.016
C=CCc1cc(CO)no1 + water (O) ⇌ OCCCc1cc(CO)no1: -0.427; 0.071
C=CCc1cc(CO)no1 ⇌ C=CCc1cc(C=O)no1 + hydrogen ([H][H]): 0.747; 0.392
C=CCc1cc(CO)no1 + bromine (BrBr) ⇌ OCc1cc(CC(Br)CBr)on1: -1.256; -0.726
C=CCc1cc(CO)no1 + chlorine (ClCl) ⇌ C=CCc1onc(CO)c1Cl + hydrogen chloride (Cl): -1.085; -1.039
COOCC(=O)NCCN + methane (C) ⇌ CCNC(=O)COOC + methylamine (CN): 0.256; 0.142
COOCC(=O)NCCN + methane (C) ⇌ ethylamine (CCN) + CNC(=O)COOC: 0.258; 0.119
COOCC(=O)NCCN + chlorine (ClCl) ⇌ COOC(Cl)C(=O)NCCN + hydrogen chloride (Cl): -1.191; -1.139
COOCC(=O)NCCN + hydrogen ([H][H]) ⇌ methanol (CO) + NCCNC(=O)CO: -2.981; -3.148
N#CCCC(=N)OCC(=O)O + methanol (CO) ⇌ COC(=O)COC(=N)CCC#N + water (O): -0.225; -0.142
N#CCCC(=N)OCC(=O)O + hydrogen ([H][H]) ⇌ N#CCCC(N)OCC(=O)O: -0.600; -0.228
N#CCCC(=N)OCC(=O)O + methylamine (CN) ⇌ CNC(=O)COC(=N)CCC#N + water (O): -0.379; -0.324
N#CCCC(=N)OCC(=O)O + methane (C) ⇌ acetonitrile (CC#N) + CCC(=N)OCC(=O)O: 0.079; 0.044